Calculated conformers of CC#C[C@H]1CC[C@H]([C@H]2CO2)C1 (isolated molecules, atoms numbered as in the SMILES, hydrogens last, machine-learned potential, ±0.4 kJ/mol)

conformer: shape, energy above the lowest (kJ/mol)
1: C6-C7-C8-C9 -142°, 0.0
2: C6-C7-C8-C9 -151°, 1.0
3: C6-C7-C8-C9 -151°, 1.0
4: C6-C7-C8-C9 95°, 1.0
5: C6-C7-C8-C9 98°, 1.2